Calculated electron affinities of radicals (gas phase, 298.15 K, from a machine-learned potential, ±2 kJ/mol)

radical,anion,electron affinity (kJ/mol)
[O]C(CC(F)F)C(O)C(F)F,[O-]C(CC(F)F)C(O)C(F)F,329
[O]C(C(F)F)C(O)CC(F)F,[O-]C(C(F)F)C(O)CC(F)F,330
[O]C(CC(F)F)C(O)c1ccc(Cl)cc1,[O-]C(CC(F)F)C(O)c1ccc(Cl)cc1,322
[O]C(c1ccc(Cl)cc1)C(O)CC(F)F,[O-]C(c1ccc(Cl)cc1)C(O)CC(F)F,316
[O]C(CC1CO1)C(O)C1CC1,[O-]C(CC1CO1)C(O)C1CC1,272
[O]C(C(O)CC1CO1)C1CC1,[O-]C(C(O)CC1CO1)C1CC1,267
[O]C(CC1CO1)C(O)c1cccs1,[O-]C(CC1CO1)C(O)c1cccs1,285
[O]C(c1cccs1)C(O)CC1CO1,[O-]C(c1cccs1)C(O)CC1CO1,289
[O]C(CCF)C(O)C1CCC1,[O-]C(CCF)C(O)C1CCC1,276
[O]C(C(O)CCF)C1CCC1,[O-]C(C(O)CCF)C1CCC1,267
[O]C(CCl)C(O)Cc1cccs1,[O-]C(CCl)C(O)Cc1cccs1,286
[O]C(Cc1cccs1)C(O)CCl,[O-]C(Cc1cccs1)C(O)CCl,295